**Calculated reaction thermochemistry (gas phase, 298.15 K, machine-learned potential, ±0.6 kcal/mol)**

reaction,type,reaction enthalpy (kcal/mol),ΔG (kcal/mol),log10 K
CC[N+](=O)[O-] + NCCS -> NC(CS)C[N+](=O)[O-] + methane (C),reverse of the exchange of groups with methane,-5.1,-2.3,1.7
CC(F)(F)F + CC(N)CN -> NCC(N)CC(F)(F)F + methane (C),reverse of the exchange of groups with methane,-1.1,0.7,-0.5
NCC(N)CC1(Cl)CC1 + hydrogen chloride (Cl) -> NCC(N)CC1CC1 + chlorine (ClCl),reverse of the chlorination of a saturated carbon,29.9,29.2,-21.4
NCC(N)C(Cl)CO + hydrogen chloride (Cl) -> NCC(N)CCO + chlorine (ClCl),reverse of the chlorination of a saturated carbon,31.9,31.6,-23.2